Conformers of C=C(/C=C\B(O)O)c1ccc(OC)cc1 (calculated, gas phase, atoms numbered as in the SMILES, hydrogens last, ±0.1 kcal/mol)

conformer  shape                                                                                       ΔE (kcal/mol)
1          C1-C2-C3-C4 59°; C3-C4-B5-O6 0°; C4-B5-O6-H20 -5°; C4-B5-O7-H21 -179°; C1-C2-C8-C9 29°      0.00
2          C1-C2-C3-C4 60°; C3-C4-B5-O6 177°; C4-B5-O6-H20 -179°; C4-B5-O7-H21 -4°; C1-C2-C8-C9 -150°  0.18
3          C1-C2-C3-C4 -57°; C3-C4-B5-O6 178°; C4-B5-O6-H20 -1°; C4-B5-O7-H21 5°; C1-C2-C8-C9 -29°     2.67